**Calculated bond dissociation enthalpies (gas phase, 298.15 K, from a machine-learned potential, ±0.02 eV)**

Cc1ccc(C=CC(O)C(F)F)cc1

| bond | radicals formed | bond dissociation enthalpy (eV) |
| --- | --- | --- |
| C-F | Cc1ccc(C=CC(O)[CH]F)cc1 + [F] | 5.281 |
| C-C | Cc1cc[c]cc1 + [CH]=CC(O)C(F)F | 5.120 |
| C-H | Cc1c[c]c(C=CC(O)C(F)F)cc1 + [H] | 4.896 |
| C-H | Cc1[c]cc(C=CC(O)C(F)F)cc1 + [H] | 4.873 |
| C-H | Cc1ccc(C=[C]C(O)C(F)F)cc1 + [H] | 4.822 |
| O-H | Cc1ccc(C=CC([O])C(F)F)cc1 + [H] | 4.727 |
| C-H | Cc1ccc([C]=CC(O)C(F)F)cc1 + [H] | 4.544 |
| C-H | Cc1ccc(C=CC(O)[C](F)F)cc1 + [H] | 4.502 |
| C-C | [CH3] + OC(C=Cc1cc[c]cc1)C(F)F | 4.492 |
| C-C | [CH]=Cc1ccc(C)cc1 + O[CH]C(F)F | 4.297 |
| C-H | [CH2]c1ccc(C=CC(O)C(F)F)cc1 + [H] | 3.921 |
| C-H | Cc1ccc(C=C[C](O)C(F)F)cc1 + [H] | 3.406 |
| C-O | Cc1ccc(C=C[CH]C(F)F)cc1 + [OH] | 3.333 |
| C-C | Cc1ccc(C=C[CH]O)cc1 + F[CH]F | 3.160 |

O=[N+]([O-])C1CCN(S)C1

| bond | radicals formed | bond dissociation enthalpy (eV) |
| --- | --- | --- |
| C-H | O=[N+]([O-])C1[CH]CN(S)C1 + [H] | 4.319 |
| C-H | O=[N+]([O-])[C]1CCN(S)C1 + [H] | 4.065 |
| C-H | O=[N+]([O-])C1C[CH]N(S)C1 + [H] | 4.055 |
| C-H | O=[N+]([O-])C1[CH]N(S)CC1 + [H] | 3.885 |
| S-H | O=[N+]([O-])C1CCN([S])C1 + [H] | 3.045 |
| C-N | O=[N+][O-] + SN1C[CH]CC1 | 2.589 |
| N-S | O=[N+]([O-])C1CC[N]C1 + [SH] | 2.578 |